Proton affinities (computed, gas phase, 298.15 K, machine-learned potential, ±0.02 eV)

**C=CC(N=C=O)P(C)C**

ion formed: atom | proton affinity (eV)
- C=CC(N=C=O)[PH+](C)C: P | 9.626
- C=CC([NH+]=C=O)P(C)C: N | 8.326
- C=CC(N=C=[OH+])P(C)C: O | 7.701

**C=CC(N=C=O)S(C)(=O)=O**

- C=CC(N=C=O)S(C)(=O)=[OH+]: O | 8.166
- C=CC([NH+]=C=O)S(C)(=O)=O: N | 7.963
- C=CC(N=C=[OH+])S(C)(=O)=O: O | 7.306

**C=CC(N=C=O)[Si](C)(C)C**

- C=CC([NH+]=C=O)[Si](C)(C)C: N | 8.365
- C=CC(N=C=[OH+])[Si](C)(C)C: O | 7.887

**C=CC(N=C=O)c1ccc(C(F)(F)F)cc1**

- C=CC([NH+]=C=O)c1ccc(C(F)(F)F)cc1: N | 8.189
- C=CC(N=C=[OH+])c1ccc(C(F)(F)F)cc1: O | 7.529